# Proton affinities of CC(=O)Oc1ccncc1C=O, calculated (isolated molecules, 298.15 K, ±2 kJ/mol)

| ion formed | atom | proton affinity (kJ/mol) |
| --- | --- | --- |
| CC(=O)Oc1cc[nH+]cc1C=O | N | 918.1 |
| CC(=O)Oc1ccncc1C=[OH+] | O | 830.8 |
| CC(=[OH+])Oc1ccncc1C=O | O | 817.6 |